Computed conformers of O=C(O)[C@H](CO)NBr (gas phase, atoms numbered as in the SMILES, hydrogens last, from a machine-learned potential, ±0.1 kcal/mol):

| conformer | shape | relative energy (kcal/mol) |
| --- | --- | --- |
| 1 | O1-C2-O3-H9 0°; O1-C2-C4-C5 95°; C2-C4-C5-O6 177°; C4-C5-O6-H13 50°; C2-C4-N7-Br8 -76° | 0.00 |
| 2 | O1-C2-O3-H9 1°; O1-C2-C4-C5 65°; C2-C4-C5-O6 -66°; C4-C5-O6-H13 55°; C2-C4-N7-Br8 -55°; hydrogen bond O6-H···O1 2.15 Å | 0.82 |
| 3 | O1-C2-O3-H9 -1°; O1-C2-C4-C5 -88°; C2-C4-C5-O6 172°; C4-C5-O6-H13 49°; C2-C4-N7-Br8 -68° | 1.63 |
| 4 | O1-C2-O3-H9 179°; O1-C2-C4-C5 -40°; C2-C4-C5-O6 -73°; C4-C5-O6-H13 167°; C2-C4-N7-Br8 -159°; hydrogen bond N7-H···O6 2.18 Å | 1.69 |
| 5 | O1-C2-O3-H9 -179°; O1-C2-C4-C5 142°; C2-C4-C5-O6 67°; C4-C5-O6-H13 -177°; C2-C4-N7-Br8 -150°; hydrogen bond O3-H···O6 1.80 Å | 1.90 |